Bond lengths and angles of CC(=O)N[C@@H]1CCC=C1[Si](C)(C)C, computed (gas phase, atoms numbered as in the SMILES, hydrogens last)

| bond | length (Å) |
| --- | --- |
| C1-C2 | 1.509 |
| C2=O3 | 1.221 |
| C2-N4 | 1.357 |
| N4-C5 | 1.456 |
| C5-C6 | 1.539 |
| C6-C7 | 1.536 |
| C7-C8 | 1.506 |
| C8=C9 | 1.342 |
| C9-Si10 | 1.869 |
| Si10-C11 | 1.864 |
| Si10-C12 | 1.869 |
| Si10-C13 | 1.870 |
| C9-C5 | 1.525 |

| angle | value (degrees) |
| --- | --- |
| C1-C2-O3 | 121.7 |
| C1-C2-N4 | 115.6 |
| O3-C2-N4 | 122.7 |
| C2-N4-C5 | 122.4 |
| N4-C5-C6 | 112.2 |
| N4-C5-C9 | 111.1 |
| C6-C5-C9 | 103.9 |
| C5-C6-C7 | 105.7 |
| C6-C7-C8 | 102.6 |
| C7-C8-C9 | 113.7 |
| C8-C9-Si10 | 126.2 |
| C8-C9-C5 | 109.3 |
| Si10-C9-C5 | 124.6 |
| C9-Si10-C11 | 108.6 |